Molecules in contact (computed, isolated molecules, best geometry found, against the relaxed molecules far apart, ±0.1 kcal/mol)

| pair | interaction energy (kcal/mol) | closest contact |
| --- | --- | --- |
| formic acid, O=CO with bromomethane, CBr | -6.0 | O···H 2.31 Å |